Conformers, computed (isolated molecules, atoms numbered as in the SMILES, hydrogens last, ±0.4 kJ/mol)

**CC(C)(CC(F)F)[C@H](N)C(F)(F)c1nc[nH]c1/C=N\O**

| conformer | shape | energy above the lowest (kJ/mol) |
| --- | --- | --- |
| 1 | C1-C2-C4-C5 77°; C2-C4-C5-F6 180°; C1-C2-C8-N9 178°; C2-C8-N9-H31 -89°; C2-C8-C10-F11 180°; hydrogen bond N9-H···N14 2.25 Å; hydrogen bond N16-H···O20 2.01 Å | 0.00 |
| 2 | C1-C2-C4-C5 41°; C2-C4-C5-F6 -180°; C1-C2-C8-N9 46°; C2-C8-N9-H31 169°; C2-C8-C10-F11 167°; hydrogen bond N16-H···O20 2.03 Å | 4.04 |
| 3 | C1-C2-C4-C5 -64°; C2-C4-C5-F6 69°; C1-C2-C8-N9 45°; C2-C8-N9-H31 -68°; C2-C8-C10-F11 52°; hydrogen bond N16-H···O20 2.03 Å | 4.32 |
| 4 | C1-C2-C4-C5 -61°; C2-C4-C5-F6 169°; C1-C2-C8-N9 -50°; C2-C8-N9-H31 -80°; C2-C8-C10-F11 -41°; hydrogen bond N16-H···O20 2.06 Å | 6.13 |
| 5 | C1-C2-C4-C5 -63°; C2-C4-C5-F6 156°; C1-C2-C8-N9 163°; C2-C8-N9-H31 -77°; C2-C8-C10-F11 53°; hydrogen bond N16-H···O20 2.03 Å | 10.61 |

**CSC/C(O)=C/C#N**

| conformer | shape | energy above the lowest (kJ/mol) |
| --- | --- | --- |
| 1 | C1-S2-C3-C4 -70°; S2-C3-C4-O5 -73°; C3-C4-O5-H14 177° | 0.00 |
| 2 | C1-S2-C3-C4 79°; S2-C3-C4-O5 -72°; C3-C4-O5-H14 179° | 1.15 |
| 3 | C1-S2-C3-C4 180°; S2-C3-C4-O5 180°; C3-C4-O5-H14 180° | 6.64 |
| 4 | C1-S2-C3-C4 153°; S2-C3-C4-O5 -50°; C3-C4-O5-H14 18° | 12.39 |
| 5 | C1-S2-C3-C4 -62°; S2-C3-C4-O5 87°; C3-C4-O5-H14 6° | 22.90 |

**CSC/C(O)=C\C#N**

| conformer | shape | energy above the lowest (kJ/mol) |
| --- | --- | --- |
| 1 | C1-S2-C3-C4 -65°; S2-C3-C4-O5 -43°; C3-C4-O5-H14 16° | 0.00 |
| 2 | C1-S2-C3-C4 -73°; S2-C3-C4-O5 -77°; C3-C4-O5-H14 176° | 11.39 |
| 3 | C1-S2-C3-C4 154°; S2-C3-C4-O5 -48°; C3-C4-O5-H14 16° | 12.38 |
| 4 | C1-S2-C3-C4 82°; S2-C3-C4-O5 -73°; C3-C4-O5-H14 178° | 16.86 |
| 5 | C1-S2-C3-C4 173°; S2-C3-C4-O5 69°; C3-C4-O5-H14 -177° | 21.74 |

**CN[C@]12C[C@H](CS(C)(=O)=O)CC[C@H]1CCCN2**

| conformer | shape | energy above the lowest (kJ/mol) |
| --- | --- | --- |
| 1 | C1-N2-C3-C4 -59°; C4-C5-C6-S7 171°; C5-C6-S7-C8 -55°; N2 on C3 equatorial; N17 on C3 axial; C6 on C5 equatorial; C14 on C13 equatorial; N2 on C3 axial; C4 on C3 equatorial; C12 on C13 axial | 0.00 |
| 2 | C1-N2-C3-C4 -59°; C4-C5-C6-S7 166°; C5-C6-S7-C8 -170°; N2 on C3 equatorial; N17 on C3 axial; C6 on C5 equatorial; C14 on C13 equatorial; N2 on C3 axial; C4 on C3 equatorial; C12 on C13 axial | 0.22 |
| 3 | C1-N2-C3-C4 75°; C4-C5-C6-S7 158°; C5-C6-S7-C8 -67°; N2 on C3 equatorial; N17 on C3 axial; C6 on C5 equatorial; C14 on C13 equatorial; N2 on C3 axial; C4 on C3 equatorial; C12 on C13 axial | 3.21 |
| 4 | C1-N2-C3-C4 66°; C4-C5-C6-S7 70°; C5-C6-S7-C8 169°; N2 on C3 equatorial; N17 on C3 axial; C6 on C5 equatorial; C14 on C13 equatorial; N2 on C3 axial; C4 on C3 equatorial; C12 on C13 axial | 4.71 |
| 5 | C1-N2-C3-C4 70°; C4-C5-C6-S7 172°; C5-C6-S7-C8 91°; N2 on C3 equatorial; N17 on C3 axial; C6 on C5 equatorial; C14 on C13 equatorial; N2 on C3 axial; C4 on C3 equatorial; C12 on C13 axial | 5.81 |

**CN[C@]12C[C@H](CS(C)(=O)=O)CC[C@@H]1CCCN2**

| conformer | shape | energy above the lowest (kJ/mol) |
| --- | --- | --- |
| 1 | C1-N2-C3-C4 -74°; C4-C5-C6-S7 156°; C5-C6-S7-C8 -173°; N2 on C3 axial; N17 on C3 equatorial; C6 on C5 axial; C14 on C13 equatorial; N2 on C3 axial; C4 on C3 equatorial; C12 on C13 equatorial | 0.00 |
| 2 | C1-N2-C3-C4 -72°; C4-C5-C6-S7 100°; C5-C6-S7-C8 -65°; N2 on C3 axial; N17 on C3 equatorial; C6 on C5 axial; C14 on C13 equatorial; N2 on C3 axial; C4 on C3 equatorial; C12 on C13 equatorial | 5.90 |
| 3 | C1-N2-C3-C4 -74°; C4-C5-C6-S7 59°; C5-C6-S7-C8 163° | 17.53 |
| 4 | C1-N2-C3-C4 -75°; C4-C5-C6-S7 162°; C5-C6-S7-C8 -171° | 18.91 |
| 5 | C1-N2-C3-C4 -61°; C4-C5-C6-S7 64°; C5-C6-S7-C8 167° | 25.77 |

**CN[C@]12C[C@@H](CS(C)(=O)=O)CC[C@H]1CCCN2**

| conformer | shape | energy above the lowest (kJ/mol) |
| --- | --- | --- |
| 1 | C1-N2-C3-C4 -167°; C4-C5-C6-S7 -61°; C5-C6-S7-C8 -162° | 0.00 |
| 2 | C1-N2-C3-C4 -78°; C4-C5-C6-S7 -98°; C5-C6-S7-C8 55° | 0.24 |
| 3 | C1-N2-C3-C4 -48°; C4-C5-C6-S7 -76°; C5-C6-S7-C8 -65° | 2.89 |
| 4 | C1-N2-C3-C4 52°; C4-C5-C6-S7 -73°; C5-C6-S7-C8 -169° | 3.04 |
| 5 | C1-N2-C3-C4 51°; C4-C5-C6-S7 -79°; C5-C6-S7-C8 -67° | 4.01 |